**Electron affinities of radicals, computed (isolated molecules, 298.15 K, ±0.5 kcal/mol)**

radical	anion	electron affinity (kcal/mol)
CP(C)n1cnc([NH])n1	CP(C)n1cnc([NH-])n1	42.3
O=C[C](C=O)Cc1ccco1	O=C[C-](C=O)Cc1ccco1	68.4
CCCC1=C[N]C=N1	CCCc1c[n-]cn1	58.3